# Calculated acidities (gas phase, 298.15 K, ±2 kJ/mol)

## Cc1cccc(C(=O)CN(C)C)c1

{"ion_formed": "Cc1cccc(C(=O)[CH-]N(C)C)c1", "atom": "C", "deprotonation_enthalpy_kj_per_mol": 1503.8}

## CSc1cnccc1O

{"ion_formed": "CSc1cnccc1[O-]", "atom": "O", "deprotonation_enthalpy_kj_per_mol": 1406.9}

## CC(C)(C)CCOS(=O)(=O)O

{"ion_formed": "CC(C)(C)CCOS(=O)(=O)[O-]", "atom": "O", "deprotonation_enthalpy_kj_per_mol": 1303.9}

## CC#CC(C)(N)O

{"ion_formed": "CC#CC(C)(N)[O-]", "atom": "O", "deprotonation_enthalpy_kj_per_mol": 1536.1}
{"ion_formed": "CC#CC(C)([NH-])O", "atom": "N", "deprotonation_enthalpy_kj_per_mol": 1586.1}